Computed geometry and vibrations (isolated molecules, Å, at the energy minimum)

**C#CC#C[C@H]1C[C@@H](C)[C@H](C(C)(C)C)[C@@H](/C=N/O)C[C@H](O)N1, C17H26N2O2**

Vibrational wavenumbers, cm⁻¹: 20, 36, 41, 52, 73, 97, 105, 134, 152, 157, 172, 198, 203, 226, 238, 255, 256, 273, 275, 298, 308, 319, 328, 337, 358, 368, 382, 398, 415, 420, 441, 454, 467, 478, 494, 498, 524, 556, 561, 625, 627, 631, 641, 680, 760, 768, 821, 867, 879, 890, 925, 931, 941, 952, 953, 962, 965, 971, 1013, 1021, 1037, 1040, 1067, 1082, 1096, 1127, 1135, 1143, 1162, 1182, 1197, 1206, 1230, 1234, 1250, 1263, 1271, 1284, 1305, 1316, 1317, 1331, 1353, 1368, 1378, 1388, 1398, 1401, 1408, 1410, 1415, 1423, 1435, 1435, 1440, 1483, 1486, 1489, 1494, 1499, 1504, 1510, 1512, 1520, 1525, 1529, 1700, 2113, 2296, 2985, 3012, 3022, 3026, 3028, 3033, 3035, 3046, 3061, 3065, 3068, 3094, 3095, 3097, 3097, 3101, 3104, 3113, 3114, 3122, 3129, 3135, 3462, 3517, 3796, 3846
Zero-point energy: 255.3 kcal/mol
Entropy at 298.15 K (vibrations below 60 cm^-1 counted as 60): 650.4 J/(mol K)
Rotational constants (GHz): 0.462, 0.181, 0.152

47
C#CC#C[C@H]1C[C@@H](C)[C@H](C(C)(C)C)[C@@H](/C=N/O)C[C@H](O)N1 C17H26N2O2
H -3.489 2.183 -1.352
H -1.467 1.158 1.178
H -2.667 -0.251 0.247
H -0.394 3.354 0.876
C 1.904 -0.392 -0.385
H 1.793 1.788 -2.367
H 0.089 2.086 -0.884
H -3.395 -0.310 -1.352
H -0.165 0.473 2.940
C -1.599 0.992 -2.783
C 0.191 0.159 1.956
N 0.190 -1.908 0.558
H -0.058 2.710 2.485
C 1.380 0.784 -2.460
C -1.686 0.998 -1.254
H 0.215 -0.755 -1.638
H 2.154 -4.574 6.700
O 1.899 -2.787 -0.715
C -0.269 1.089 -0.598
H 1.470 -2.564 -1.547
C 1.754 -4.021 5.886
C 1.600 -1.769 0.214
H -1.138 0.087 -3.174
C 0.779 -2.681 3.907
H 2.164 0.338 -5.281
C -2.507 2.239 -0.880
H 2.170 0.337 0.375
C -0.216 -1.307 1.824
H -2.017 3.146 -1.236
H 0.000 -2.902 0.592
C 0.751 0.120 -1.268
C -2.444 -0.257 -0.820
H 2.259 -1.966 1.067
H 1.181 2.646 1.230
N 1.488 0.145 -3.553
C -0.397 1.180 0.968
C 0.313 -2.049 2.984
H -2.606 1.058 -3.196
H -1.876 -1.161 -1.037
C 0.109 2.554 1.419
O 2.174 0.912 -4.513
H -2.668 2.340 0.193
H 2.797 -0.534 -0.995
H 1.276 0.226 2.023
H -1.307 -1.364 1.863
H -1.030 1.846 -3.156
C 1.297 -3.394 4.959

**CS(=O)(=O)CCCS, C4H10O2S2**

Vibrational wavenumbers, cm⁻¹: 43, 87, 163, 176, 205, 235, 310, 318, 329, 373, 424, 492, 546, 673, 699, 739, 776, 859, 905, 958, 978, 1001, 1039, 1104, 1157, 1170, 1199, 1292, 1309, 1351, 1356, 1368, 1392, 1453, 1464, 1464, 1478, 1482, 2702, 3049, 3061, 3064, 3080, 3098, 3127, 3140, 3169, 3176
Zero-point energy: 90.1 kcal/mol
Entropy at 298.15 K (vibrations below 60 cm^-1 counted as 60): 405.3 J/(mol K)
Rotational constants (GHz): 2.748, 0.876, 0.807

18
CS(=O)(=O)CCCS C4H10O2S2
H -1.862 -0.968 -0.627
H 0.292 -2.157 -0.626
C 0.375 1.612 2.118
H 1.085 2.231 1.576
H 0.358 1.128 -0.857
H -1.423 -0.092 -2.091
S 0.129 0.103 1.235
O -0.916 -0.635 1.886
H -1.257 1.372 -0.147
C -0.474 0.642 -0.348
O 1.418 -0.508 1.052
C -0.021 -1.612 -1.512
H 2.136 -0.686 -1.261
H -0.489 -2.323 -2.190
S 1.467 -1.026 -2.369
H 0.789 1.323 3.081
C -1.028 -0.518 -1.168
H -0.578 2.114 2.250